Geometry of COC(COB(O)Oc1nnc(O)c(Br)n1)(OC)P(C)C, C9H16BBrN3O6P, calculated (gas phase, Å, at the energy minimum)

37
COC(COB(O)Oc1nnc(O)c(Br)n1)(OC)P(C)C C9H16BBrN3O6P
C 2.0466 -3.4907 1.9991
O 1.1091 -2.4642 1.7042
C 1.6003 -1.3901 0.9217
C 0.4457 -0.3998 1.0258
O 0.7834 0.8127 0.3760
B -0.1461 1.6208 -0.1756
O 0.2442 2.7579 -0.7772
O -1.4865 1.1894 -0.0903
C -2.5503 1.8118 -0.5908
N -2.4145 2.9782 -1.1895
N -3.5134 3.5733 -1.6761
C -4.6718 2.9832 -1.5428
O -5.7684 3.5732 -2.0246
C -4.7679 1.7262 -0.8946
Br -6.4304 0.8884 -0.7196
N -3.7105 1.1448 -0.4205
O 2.8125 -0.8868 1.4115
C 2.7527 -0.2850 2.6970
P 2.0447 -2.0116 -0.8076
C 2.8844 -0.5560 -1.5389
C 0.4056 -1.9124 -1.6326
H 2.4458 -3.9387 1.0900
H 1.4985 -4.2353 2.5684
H 2.8739 -3.1084 2.5971
H 0.2477 -0.2066 2.0808
H -0.4476 -0.8499 0.6003
H -0.5229 3.2384 -1.1228
H -5.4876 4.4085 -2.4189
H 2.2873 0.6999 2.6452
H 2.2092 -0.9126 3.4048
H 3.7814 -0.1768 3.0271
H 3.8134 -0.3850 -1.0001
H 3.1274 -0.8004 -2.5734
H 2.2831 0.3488 -1.5062
H -0.3016 -2.5663 -1.1232
H 0.0015 -0.9004 -1.6712
H 0.5210 -2.2786 -2.6524

Rotational constants (GHz): 0.443, 0.088, 0.081